## Enthalpies of isomers of C16H12N4O2 (calculated, isolated molecules, 298.15 K, machine-learned potential, ±0.3 kcal/mol)

{"isomer": "O=Cc1nnc(/C=C/C(=O)Nc2ccc3ccccc3c2)[nH]1", "relative_enthalpy_kcal_per_mol": 3.4}
{"isomer": "O=Cc1nnc(/C=C\\C(=O)Nc2ccc3ccccc3c2)[nH]1", "relative_enthalpy_kcal_per_mol": 0.0}